## Calculated electron affinities of radicals (gas phase, 298.15 K, machine-learned potential, ±2 kJ/mol)

| radical | anion | electron affinity (kJ/mol) |
| --- | --- | --- |
| Cc1ccc(C2CCC(C[O])C2)cc1 | Cc1ccc(C2CCC(C[O-])C2)cc1 | 199.5 |